## Computed acidities (gas phase, 298.15 K, ±0.02 eV)

### C=C(C)C(N)Cc1ccc(C(F)(F)F)cc1

ion formed: atom, deprotonation enthalpy (eV)
C=C(C)C([NH-])Cc1ccc(C(F)(F)F)cc1: N, 16.453

### C=C(C)C(N)Cc1cccs1

C=C(C)C([NH-])Cc1cccs1: N, 16.667

### C=C(C)CC(N)C(=O)O

C=C(C)CC(N)C(=O)[O-]: O, 14.700
C=C(C)C[C-](N)C(=O)O: C, 15.848

### C=C(C)CC(N)c1cccs1

C=C(C)CC([NH-])c1cccs1: N, 16.650

### C=CC(C)N

C=CC(C)[NH-]: N, 16.966

### C=CC(N)CCO

C=CC(N)CC[O-]: O, 16.024
C=CC([NH-])CCO: N, 16.292

### C=CCC(N)C(F)F

C=CCC([NH-])C(F)F: N, 16.571

### C=CCC(N)CC(=O)O

C=CCC(N)CC(=O)[O-]: O, 14.799
C=CCC(N)[CH-]C(=O)O: C, 15.816

### C=CCC(N)CC(=O)OC

C=CCC(N)[CH-]C(=O)OC: C, 15.894
C=CCC([NH-])CC(=O)OC: N, 16.795

### C=CCC(N)CC1CC1

C=CCC([NH-])CC1CC1: N, 16.909

### C=CCC(N)CCC

C=CCC([NH-])CCC: N, 16.943